One bond to hydrogen stretched or pressed: calculated positions (Å) and forces (eV/Å, ±0.009); atoms in the order of the SMILES, hydrogens last

molecule,bond,relaxed length (Å),length (Å),"force on H, away from its neighbour (eV/Å)",energy above the relaxed shape (eV)
C=CC[C@H]1C(=O)NC(=O)[C@@H]1c1ccco1,C3–H19,1.091,1.002,3.750,0.152
c1ccc(OC[SiH2]c2ccncc2)cc1,C2–H17,1.081,0.952,6.647,0.378
COCC=C=CCBr,C1–H9,1.093,1.202,-2.555,0.155
CSCNC(=O)Cc1ccc(C)cc1,C12–H27,1.087,1.414,-4.489,0.990

C=CC[C@H]1C(=O)NC(=O)[C@@H]1c1ccco1:

atom x y z Fx Fy Fz
C1 -0.335 3.211 -0.785 0.087 0.011 -0.003
C2 0.598 2.367 -1.227 -0.098 0.051 0.087
C3 0.305 0.999 -1.761 -1.545 0.393 3.136
C4 0.826 -0.112 -0.850 -0.032 -0.008 0.109
C5 2.327 -0.033 -0.628 -0.002 0.004 -0.011
O6 3.176 0.206 -1.449 -0.003 0.001 -0.002
N7 2.563 -0.305 0.707 0.016 -0.004 -0.009
C8 1.420 -0.459 1.475 0.006 0.011 0.018
O9 1.401 -0.751 2.640 -0.009 -0.006 0.006
C10 0.232 -0.137 0.567 0.013 -0.007 -0.012
C11 -0.913 -1.054 0.759 -0.032 0.004 0.021
C12 -2.184 -0.877 1.194 0.012 0.009 -0.007
C13 -2.805 -2.168 1.159 -0.029 0.026 0.017
C14 -1.860 -3.023 0.705 0.015 -0.073 -0.018
O15 -0.697 -2.364 0.452 0.010 -0.009 -0.012
H16 -0.074 4.187 -0.401 -0.011 -0.015 -0.010
H17 -1.384 2.950 -0.811 -0.024 -0.009 -0.001
H18 1.642 2.660 -1.195 0.015 0.001 -0.004
H19 0.736 0.887 -2.659 1.618 -0.419 -3.357
H20 -0.771 0.870 -1.888 -0.017 0.009 0.067
H21 0.647 -1.079 -1.326 0.003 -0.003 -0.006
H22 3.490 -0.388 1.092 -0.015 0.003 -0.006
H23 -0.092 0.869 0.846 0.005 -0.005 -0.007
H24 -2.620 0.055 1.509 0.000 -0.002 0.004
H25 -3.813 -2.420 1.438 0.016 0.002 -0.008
H26 -1.850 -4.081 0.514 -0.002 0.036 0.007

c1ccc(OC[SiH2]c2ccncc2)cc1:

atom x y z Fx Fy Fz
C1 1.349 2.562 3.656 0.049 -0.148 -0.067
C2 0.155 2.833 2.991 3.110 -5.485 -1.072
C3 -0.374 1.920 2.095 0.070 -0.130 -0.024
C4 0.293 0.718 1.854 -0.030 0.011 -0.006
O5 -0.308 -0.119 0.958 0.005 -0.013 -0.007
C6 0.321 -1.372 0.702 -0.010 -0.001 0.044
Si7 -0.769 -2.281 -0.534 -0.016 -0.012 -0.008
C8 -0.826 -1.365 -2.158 0.010 -0.006 -0.037
C9 -0.474 -1.991 -3.356 -0.009 -0.001 0.038
C10 -0.528 -1.278 -4.548 -0.008 0.018 0.012
N11 -0.903 0.001 -4.627 0.010 -0.008 -0.020
C12 -1.236 0.603 -3.483 -0.009 0.011 -0.008
C13 -1.214 -0.024 -2.243 -0.012 0.015 0.040
C14 1.487 0.435 2.509 -0.017 0.021 0.015
C15 2.006 1.366 3.410 0.003 0.020 0.008
H16 1.760 3.276 4.354 -0.008 0.009 0.006
H17 -0.306 3.650 3.153 -3.217 5.706 1.127
H18 -1.302 2.111 1.576 0.015 0.009 0.011
H19 1.327 -1.222 0.297 0.016 0.003 -0.009
H20 0.419 -1.950 1.628 -0.003 0.009 -0.018
H21 -2.121 -2.411 0.042 0.008 -0.001 -0.001
H22 -0.192 -3.619 -0.776 0.004 0.000 0.004
H23 -0.161 -3.027 -3.370 0.004 -0.003 -0.006
H24 -0.258 -1.754 -5.482 0.000 0.000 -0.016
H25 -1.538 1.640 -3.564 0.010 -0.005 0.003
H26 -1.489 0.533 -1.357 0.006 -0.015 -0.016
H27 2.013 -0.490 2.334 0.003 0.001 -0.002
H28 2.932 1.142 3.918 0.017 -0.005 0.006

COCC=C=CCBr:

atom x y z Fx Fy Fz
C1 1.779 1.208 -0.910 -1.080 -1.752 -0.839
O2 2.370 0.812 0.310 -0.110 0.002 -0.180
C3 1.409 0.465 1.285 -0.017 0.001 0.040
C4 0.737 -0.849 0.977 -0.037 -0.012 -0.009
C5 -0.542 -0.945 0.722 0.064 0.007 0.026
C6 -1.823 -0.990 0.451 -0.027 -0.005 0.001
C7 -2.338 -0.844 -0.937 -0.014 0.008 -0.017
Br8 -3.335 0.834 -1.132 0.012 -0.012 0.006
H9 1.163 0.309 -1.417 1.297 1.932 1.056
H10 2.587 1.506 -1.570 -0.032 -0.085 -0.043
H11 1.102 2.054 -0.759 -0.070 -0.089 -0.025
H12 1.955 0.388 2.223 -0.004 0.004 -0.006
H13 0.652 1.250 1.379 0.010 -0.002 -0.006
H14 1.363 -1.733 0.953 0.002 -0.001 -0.003
H15 -2.545 -1.131 1.246 0.004 0.003 -0.002
H16 -1.538 -0.801 -1.666 0.007 0.003 -0.005
H17 -3.050 -1.618 -1.200 -0.005 -0.002 0.006

CSCNC(=O)Cc1ccc(C)cc1:

atom x y z Fx Fy Fz
C1 2.328 -0.257 -2.618 -0.009 0.002 -0.004
S2 2.241 -1.953 -2.019 -0.004 -0.009 0.003
C3 0.482 -2.261 -2.312 0.009 0.033 -0.003
N4 -0.384 -1.397 -1.554 0.012 -0.011 0.057
C5 -1.047 -0.363 -2.140 -0.015 0.006 0.017
O6 -1.075 -0.185 -3.345 0.001 0.004 -0.024
C7 -1.817 0.545 -1.186 -0.006 -0.009 -0.009
C8 -1.233 0.656 0.193 -0.002 -0.017 0.010
C9 -1.717 -0.111 1.251 0.028 0.022 -0.014
C10 -1.126 -0.041 2.510 -0.029 -0.038 0.106
C11 -0.038 0.794 2.747 0.124 0.301 0.088
C12 0.619 0.851 4.097 0.940 3.368 0.712
C13 0.440 1.567 1.688 0.028 0.003 -0.082
C14 -0.145 1.499 0.432 -0.014 -0.040 0.025
H15 2.004 -0.197 -3.653 0.003 -0.001 -0.007
H16 3.367 0.052 -2.539 0.007 0.002 0.000
H17 1.715 0.398 -2.003 -0.001 0.002 0.005
H18 0.319 -3.302 -2.044 -0.003 -0.023 0.007
H19 0.246 -2.114 -3.362 -0.001 -0.002 -0.009
H20 -0.280 -1.381 -0.552 -0.001 -0.003 -0.042
H21 -2.837 0.158 -1.141 0.006 -0.002 0.004
H22 -1.864 1.515 -1.676 0.002 0.014 -0.003
H23 -2.567 -0.762 1.092 0.004 -0.003 0.005
H24 -1.523 -0.642 3.320 -0.002 0.019 -0.020
H25 1.512 0.226 4.120 0.121 0.304 0.056
H26 -0.054 0.496 4.875 0.036 0.263 0.091
H27 1.011 2.171 4.418 -1.226 -4.206 -0.981
H28 1.278 2.232 1.851 -0.019 0.004 0.021
H29 0.240 2.109 -0.375 0.011 0.019 -0.010